Calculated effects of one substituent (gas phase, 298.15 K, ±0.5 kcal/mol)

Bond dissociation enthalpy

substituent,molecule,product,bond dissociation enthalpy (kcal/mol)
dimethylphosphino,CP(C)CC(N)(O)[N+](=O)[O-],CP(C)CC(N)([O])[N+](=O)[O-] + [H],108.5
cyanomethyl,N#CCCC(N)(O)[N+](=O)[O-],N#CCCC(N)([O])[N+](=O)[O-] + [H],109.5
2-oxopropyl,CC(=O)CCC(N)(O)[N+](=O)[O-],CC(=O)CCC(N)([O])[N+](=O)[O-] + [H],109.5
H,CC(N)(O)[N+](=O)[O-],CC(N)([O])[N+](=O)[O-] + [H],109.8
methoxy,COCC(N)(O)[N+](=O)[O-],COCC(N)([O])[N+](=O)[O-] + [H],110.3
allyl,C=CCCC(N)(O)[N+](=O)[O-],C=CCCC(N)([O])[N+](=O)[O-] + [H],110.3
carboxy,NC(O)(CC(=O)O)[N+](=O)[O-],NC([O])(CC(=O)O)[N+](=O)[O-] + [H],111.6

Proton affinity

substituent,molecule,product,proton affinity (kcal/mol)
cyano,N#Cc1cc(CO)n[nH]1,N#Cc1cc(CO)[nH+][nH]1,207.3
trifluoromethyl,OCc1cc(C(F)(F)F)[nH]n1,OCc1cc(C(F)(F)F)[nH][nH+]1,211.5
formyl,O=Cc1cc(CO)n[nH]1,O=Cc1cc(CO)[nH+][nH]1,213.6
ethynyl,C#Cc1cc(CO)n[nH]1,C#Cc1cc(CO)[nH+][nH]1,218.8
H,OCc1cc[nH]n1,OCc1cc[nH][nH+]1,219.9
hydroxy,OCc1cc(O)[nH]n1,OCc1cc(O)[nH][nH+]1,222.9
phenyl,OCc1cc(-c2ccccc2)[nH]n1,OCc1cc(-c2ccccc2)[nH][nH+]1,225.5
ethyl,CCc1cc(CO)n[nH]1,CCc1cc(CO)[nH+][nH]1,225.6
isopropyl,CC(C)c1cc(CO)n[nH]1,CC(C)c1cc(CO)[nH+][nH]1,226.5